**Computed conformers (isolated molecules, atoms numbered as in the SMILES, hydrogens last, ±0.1 kcal/mol)**

C[S@](=O)[C@@H](O)[C@H](O)Cc1ccco1:

| conformer | shape | energy above the lowest (kcal/mol) |
| --- | --- | --- |
| 1 | C1-S2-C4-O5 44°; S2-C4-O5-H18 86°; S2-C4-C6-O7 -77°; C4-C6-O7-H20 61°; C4-C6-C8-C9 -71°; hydrogen bond O5-H···O7 2.07 Å; hydrogen bond O7-H···O3 1.90 Å | 0.00 |
| 2 | C1-S2-C4-O5 43°; S2-C4-O5-H18 86°; S2-C4-C6-O7 -78°; C4-C6-O7-H20 63°; C4-C6-C8-C9 -178°; hydrogen bond O5-H···O7 2.06 Å; hydrogen bond O7-H···O3 1.92 Å | 1.00 |
| 3 | C1-S2-C4-O5 80°; S2-C4-O5-H18 28°; S2-C4-C6-O7 -172°; C4-C6-O7-H20 44°; C4-C6-C8-C9 47°; hydrogen bond O5-H···O3 1.89 Å; hydrogen bond O7-H···O5 2.25 Å | 1.11 |
| 4 | C1-S2-C4-O5 140°; S2-C4-O5-H18 -31°; S2-C4-C6-O7 59°; C4-C6-O7-H20 -170°; C4-C6-C8-C9 -172°; hydrogen bond O5-H···O3 1.92 Å | 2.18 |
| 5 | C1-S2-C4-O5 127°; S2-C4-O5-H18 -20°; S2-C4-C6-O7 52°; C4-C6-O7-H20 -96°; C4-C6-C8-C9 61°; hydrogen bond O5-H···O3 1.83 Å | 2.53 |

C[S@](=O)C[C@@H](O)[C@@H](N)O:

| conformer | shape | energy above the lowest (kcal/mol) |
| --- | --- | --- |
| 1 | C1-S2-C4-C5 -178°; S2-C4-C5-O6 179°; C4-C5-O6-H16 82°; C4-C5-C7-N8 -55°; C5-C7-N8-H18 -163°; hydrogen bond O9-H···O3 1.86 Å | 0.00 |
| 2 | C1-S2-C4-C5 60°; S2-C4-C5-O6 -75°; C4-C5-O6-H16 112°; C4-C5-C7-N8 -90°; C5-C7-N8-H18 -158°; hydrogen bond O6-H···N8 2.00 Å; hydrogen bond N8-H···O3 2.08 Å; hydrogen bond O9-H···O3 1.95 Å | 0.15 |
| 3 | C1-S2-C4-C5 163°; S2-C4-C5-O6 -68°; C4-C5-O6-H16 44°; C4-C5-C7-N8 62°; C5-C7-N8-H18 -172°; hydrogen bond O6-H···O3 1.89 Å; hydrogen bond O9-H···O6 2.15 Å | 0.43 |
| 4 | C1-S2-C4-C5 61°; S2-C4-C5-O6 -70°; C4-C5-O6-H16 100°; C4-C5-C7-N8 157°; C5-C7-N8-H18 55°; hydrogen bond O6-H···O9 2.03 Å; hydrogen bond O9-H···O3 1.77 Å | 1.03 |
| 5 | C1-S2-C4-C5 75°; S2-C4-C5-O6 70°; C4-C5-O6-H16 -57°; C4-C5-C7-N8 -62°; C5-C7-N8-H18 53°; hydrogen bond O6-H···O3 1.91 Å | 2.03 |

C[S@](=O)C[C@@H](O)[C@H](O)C(=O)O:

| conformer | shape | energy above the lowest (kcal/mol) |
| --- | --- | --- |
| 1 | C1-S2-C4-C5 78°; S2-C4-C5-O6 70°; C4-C5-O6-H18 -60°; C4-C5-C7-O8 -165°; C5-C7-O8-H20 31°; hydrogen bond O6-H···O3 1.86 Å; hydrogen bond O8-H···O6 1.99 Å; hydrogen bond O11-H···O8 1.88 Å | 0.00 |
| 2 | C1-S2-C4-C5 -177°; S2-C4-C5-O6 -178°; C4-C5-O6-H18 -171°; C4-C5-C7-O8 -40°; C5-C7-O8-H20 82°; hydrogen bond O6-H···O10 2.22 Å; hydrogen bond O8-H···O3 1.81 Å; hydrogen bond O11-H···O8 1.90 Å | 0.38 |
| 3 | C1-S2-C4-C5 71°; S2-C4-C5-O6 63°; C4-C5-O6-H18 -49°; C4-C5-C7-O8 -75°; C5-C7-O8-H20 -29°; hydrogen bond O6-H···O3 1.81 Å; hydrogen bond O8-H···O6 1.98 Å; hydrogen bond O11-H···O8 1.96 Å | 1.63 |
| 4 | C1-S2-C4-C5 -179°; S2-C4-C5-O6 175°; C4-C5-O6-H18 72°; C4-C5-C7-O8 75°; C5-C7-O8-H20 -77°; hydrogen bond O6-H···O10 2.05 Å; hydrogen bond O8-H···O3 1.82 Å | 2.60 |
| 5 | C1-S2-C4-C5 78°; S2-C4-C5-O6 71°; C4-C5-O6-H18 -59°; C4-C5-C7-O8 72°; C5-C7-O8-H20 -121°; hydrogen bond O6-H···O3 1.93 Å; hydrogen bond O8-H···O10 2.03 Å | 3.32 |